Tautomers (computed, isolated molecules, 298.15 K, from a machine-learned potential, ±0.6 kcal/mol)

| tautomer A | tautomer B | ΔH (A to B) (kcal/mol) | ΔG (A to B) (kcal/mol) | B at equilibrium (%) |
| --- | --- | --- | --- | --- |
| COC(=O)C1CCN(S(C)(=O)=O)CC1 | COC(O)=C1CCN(S(C)(=O)=O)CC1 | 27.6 | 26.9 | <1 |
| COC(=O)C1CCN(SC)CC1 | COC(O)=C1CCN(SC)CC1 | 28.7 | 28.1 | <1 |
| COC(=O)C1CCN([N+](=O)[O-])CC1 | COC(O)=C1CCN([N+](=O)[O-])CC1 | 27.3 | 26.4 | <1 |
| COC(=O)C1CCNCC1 | COC(O)=C1CCNCC1 | 27.8 | 27.2 | <1 |
| COC(=O)N1CCC(C(=O)O)CC1 | COC(=O)N1CCC(=C(O)O)CC1 | 25.3 | 24.6 | <1 |
| COC(=O)N1CCC(C(C)=O)CC1 | COC(=O)N1CCC(=C(C)O)CC1 | 10.9 | 11.2 | <1 |
| COC(=O)N1CCC(C(C)=O)CC1 | C=C(O)C1CCN(C(=O)OC)CC1 | 10.9 | 11.9 | <1 |
| COC(=O)N1CCC(C(N)=O)CC1 | COC(=O)N1CCC(C(=N)O)CC1 | 11.0 | 11.7 | <1 |
| COC(=O)N1CCC(C(N)=O)CC1 | COC(=O)N1CCC(=C(N)O)CC1 | 23.2 | 23.6 | <1 |
| COC(=O)N1CCC(C=O)CC1 | COC(=O)N1CCC(=CO)CC1 | 10.1 | 9.9 | <1 |
| COC(=O)N1CCC(NC(C)=O)CC1 | COC(=O)N1CCC(N=C(C)O)CC1 | 13.0 | 13.7 | <1 |
| COC(=O)N1CCC(NC(C)=O)CC1 | C=C(O)NC1CCN(C(=O)OC)CC1 | 24.7 | 25.6 | <1 |
| COC(=O)N1CCC(OC(C)=O)CC1 | C=C(O)OC1CCN(C(=O)OC)CC1 | 26.5 | 27.3 | <1 |
| COC(=O)N1CCC([N+](=O)[O-])CC1 | COC(=O)N1CCC(=[N+]([O-])O)CC1 | 11.3 | 11.2 | <1 |
| COC1CCN(OC(C)=O)CC1 | C=C(O)ON1CCC(OC)CC1 | 22.7 | 23.4 | <1 |